Relaxed molecules: calculated positions (Å); atoms in the order of the SMILES, hydrogens last

# C#CC[C@H](C=C)S/C=C/C(C)=O

24
C#CC[C@H](C=C)S/C=C/C(C)=O
C 1.186 4.382 0.461
C 1.613 3.427 -0.140
C 2.111 2.262 -0.868
C 1.107 1.102 -0.917
C -0.185 1.481 -1.560
C -0.708 0.822 -2.592
S 0.844 0.533 0.803
C -0.090 -0.890 0.508
C -0.463 -1.762 1.457
C -1.293 -2.931 1.091
C -1.705 -3.830 2.228
O -1.626 -3.157 -0.057
H 0.813 5.221 0.993
H 2.341 2.550 -1.893
H 3.037 1.916 -0.407
H 1.568 0.278 -1.462
H -0.699 2.332 -1.126
H -0.208 -0.035 -3.025
H -1.649 1.121 -3.029
H -0.415 -1.065 -0.511
H -0.181 -1.631 2.495
H -2.258 -3.255 2.972
H -2.319 -4.643 1.855
H -0.819 -4.230 2.723

# COc1ccc(/C=C\[C@H](C=O)OC(F)(F)F)cc1

29
COc1ccc(/C=C\[C@H](C=O)OC(F)(F)F)cc1
C -3.478 -3.115 0.666
O -2.566 -3.250 -0.408
C -1.776 -2.182 -0.683
C -1.800 -0.983 0.021
C -0.941 0.052 -0.347
C -0.050 -0.092 -1.409
C 0.883 0.960 -1.830
C 1.578 1.809 -1.062
C 1.578 1.842 0.431
C 0.789 3.043 0.932
O -0.388 2.999 1.182
O 2.959 2.004 0.821
C 3.248 1.587 2.062
F 3.074 0.273 2.213
F 4.509 1.876 2.316
F 2.481 2.181 2.989
C -0.069 -1.298 -2.127
C -0.907 -2.333 -1.767
H -2.955 -2.932 1.606
H -4.013 -4.056 0.724
H -4.184 -2.304 0.480
H -2.482 -0.830 0.842
H -1.004 0.990 0.187
H 1.056 1.025 -2.898
H 2.237 2.529 -1.530
H 1.166 0.925 0.851
H 1.374 3.974 1.021
H 0.598 -1.423 -2.970
H -0.912 -3.266 -2.311